# Tautomeric equilibria (computed, gas phase, 298.15 K, machine-learned potential, ±1.5 kJ/mol)

tautomer A: tautomer B | ΔH (A to B) (kJ/mol) | ΔG (A to B) (kJ/mol) | B at equilibrium (%)
Nc1nccnn1: N=c1nncc[nH]1 | 85.0 | 83.4 | <1
Nc1nccnn1: N=c1nccn[nH]1 | 45.4 | 44.3 | <1
COC(=O)C(N)O: COC(O)=C(N)O | 107.2 | 106.8 | <1
COC(=O)C(N)O: COC(O)C(=N)O | 45.7 | 48.0 | <1
COC(=O)C(N)O: COC(O)C(N)=O | -8.9 | -7.9 | 96
CCOC(=O)C(O)F: CCOC(O)C(=O)F | 31.5 | 29.8 | <1
CCOC(=O)C(O)F: CCOC(O)=C(O)F | 144.0 | 141.9 | <1
NC(=O)CNC(=O)CS: NC(O)=CNC(=O)CS | 90.1 | 91.9 | <1
NC(=O)CNC(=O)CS: N=C(O)CNC(=O)CS | 49.0 | 51.3 | <1
NC(=O)CNC(=O)CS: NC(=O)CNC(O)=CS | 81.8 | 82.5 | <1
NC(=O)CNC(=O)CS: N=C(O)CN=C(O)CS | 106.4 | 106.4 | <1